## Enthalpies of homolysis (computed, isolated molecules, 298.15 K, machine-learned potential, ±0.02 eV)

### C=CCOCC=CCC#N

{"bond": "C-O", "radicals_formed": "[CH2]C=C + N#CCC=CC[O]", "enthalpy_of_homolysis_ev": 3.067}
{"bond": "C-O", "radicals_formed": "C=CC[O] + [CH2]C=CCC#N", "enthalpy_of_homolysis_ev": 3.113}
{"bond": "C-H", "radicals_formed": "C=CCO[CH]C=CCC#N + [H]", "enthalpy_of_homolysis_ev": 3.500}
{"bond": "C-H", "radicals_formed": "C=CCOCC=C[CH]C#N + [H]", "enthalpy_of_homolysis_ev": 3.515}
{"bond": "C-H", "radicals_formed": "C=C[CH]OCC=CCC#N + [H]", "enthalpy_of_homolysis_ev": 3.564}
{"bond": "C-C", "radicals_formed": "[CH]=CCOCC=C + [CH2]C#N", "enthalpy_of_homolysis_ev": 4.117}
{"bond": "C-C", "radicals_formed": "[CH]=C + [CH2]OCC=CCC#N", "enthalpy_of_homolysis_ev": 4.213}
{"bond": "C-C", "radicals_formed": "[CH2]OCC=C + [CH]=CCC#N", "enthalpy_of_homolysis_ev": 4.306}
{"bond": "C-C", "radicals_formed": "[CH2]C=CCOCC=C + [C]#N", "enthalpy_of_homolysis_ev": 4.623}
{"bond": "C-H", "radicals_formed": "C=[C]COCC=CCC#N + [H]", "enthalpy_of_homolysis_ev": 4.733}
{"bond": "C-H", "radicals_formed": "C=CCOCC=[C]CC#N + [H]", "enthalpy_of_homolysis_ev": 4.791}
{"bond": "C-H", "radicals_formed": "C=CCOC[C]=CCC#N + [H]", "enthalpy_of_homolysis_ev": 4.802}
{"bond": "C-H", "radicals_formed": "[CH]=CCOCC=CCC#N + [H]", "enthalpy_of_homolysis_ev": 4.836}

### C=CCOCC=CCCl

{"bond": "C-Cl", "radicals_formed": "[CH2]C=CCOCC=C + [Cl]", "enthalpy_of_homolysis_ev": 3.027}
{"bond": "C-O", "radicals_formed": "C=CC[O] + [CH2]C=CCCl", "enthalpy_of_homolysis_ev": 3.055}
{"bond": "C-O", "radicals_formed": "[CH2]C=C + [O]CC=CCCl", "enthalpy_of_homolysis_ev": 3.079}
{"bond": "C-H", "radicals_formed": "C=CCO[CH]C=CCCl + [H]", "enthalpy_of_homolysis_ev": 3.448}
{"bond": "C-H", "radicals_formed": "C=C[CH]OCC=CCCl + [H]", "enthalpy_of_homolysis_ev": 3.491}
{"bond": "C-H", "radicals_formed": "C=CCOCC=C[CH]Cl + [H]", "enthalpy_of_homolysis_ev": 3.631}
{"bond": "C-C", "radicals_formed": "[CH]=C + [CH2]OCC=CCCl", "enthalpy_of_homolysis_ev": 4.207}
{"bond": "C-C", "radicals_formed": "[CH2]OCC=C + [CH]=CCCl", "enthalpy_of_homolysis_ev": 4.257}
{"bond": "C-C", "radicals_formed": "[CH]=CCOCC=C + [CH2]Cl", "enthalpy_of_homolysis_ev": 4.320}
{"bond": "C-H", "radicals_formed": "C=[C]COCC=CCCl + [H]", "enthalpy_of_homolysis_ev": 4.730}
{"bond": "C-H", "radicals_formed": "C=CCOC[C]=CCCl + [H]", "enthalpy_of_homolysis_ev": 4.732}
{"bond": "C-H", "radicals_formed": "C=CCOCC=[C]CCl + [H]", "enthalpy_of_homolysis_ev": 4.756}
{"bond": "C-H", "radicals_formed": "[CH]=CCOCC=CCCl + [H]", "enthalpy_of_homolysis_ev": 4.820}

### C=CCOCC=CCF

{"bond": "C-O", "radicals_formed": "[CH2]C=C + [O]CC=CCF", "enthalpy_of_homolysis_ev": 3.050}
{"bond": "C-O", "radicals_formed": "C=CC[O] + [CH2]C=CCF", "enthalpy_of_homolysis_ev": 3.083}
{"bond": "C-H", "radicals_formed": "C=CCO[CH]C=CCF + [H]", "enthalpy_of_homolysis_ev": 3.477}
{"bond": "C-H", "radicals_formed": "C=C[CH]OCC=CCF + [H]", "enthalpy_of_homolysis_ev": 3.481}
{"bond": "C-H", "radicals_formed": "C=CCOCC=C[CH]F + [H]", "enthalpy_of_homolysis_ev": 3.663}
{"bond": "C-C", "radicals_formed": "[CH]=C + [CH2]OCC=CCF", "enthalpy_of_homolysis_ev": 4.202}
{"bond": "C-F", "radicals_formed": "[CH2]C=CCOCC=C + [F]", "enthalpy_of_homolysis_ev": 4.238}
{"bond": "C-C", "radicals_formed": "[CH2]OCC=C + [CH]=CCF", "enthalpy_of_homolysis_ev": 4.262}
{"bond": "C-C", "radicals_formed": "[CH]=CCOCC=C + [CH2]F", "enthalpy_of_homolysis_ev": 4.455}
{"bond": "C-H", "radicals_formed": "C=[C]COCC=CCF + [H]", "enthalpy_of_homolysis_ev": 4.739}
{"bond": "C-H", "radicals_formed": "C=CCOC[C]=CCF + [H]", "enthalpy_of_homolysis_ev": 4.769}
{"bond": "C-H", "radicals_formed": "C=CCOCC=[C]CF + [H]", "enthalpy_of_homolysis_ev": 4.776}
{"bond": "C-H", "radicals_formed": "[CH]=CCOCC=CCF + [H]", "enthalpy_of_homolysis_ev": 4.821}

### C=CCOCC=CCN

{"bond": "C-O", "radicals_formed": "[CH2]C=C + NCC=CC[O]", "enthalpy_of_homolysis_ev": 3.061}
{"bond": "C-O", "radicals_formed": "C=CC[O] + [CH2]C=CCN", "enthalpy_of_homolysis_ev": 3.074}
{"bond": "C-N", "radicals_formed": "[CH2]C=CCOCC=C + [NH2]", "enthalpy_of_homolysis_ev": 3.084}
{"bond": "C-H", "radicals_formed": "C=CCOCC=C[CH]N + [H]", "enthalpy_of_homolysis_ev": 3.353}
{"bond": "C-H", "radicals_formed": "C=C[CH]OCC=CCN + [H]", "enthalpy_of_homolysis_ev": 3.477}
{"bond": "C-H", "radicals_formed": "C=CCO[CH]C=CCN + [H]", "enthalpy_of_homolysis_ev": 3.524}
{"bond": "C-C", "radicals_formed": "[CH]=CCOCC=C + [CH2]N", "enthalpy_of_homolysis_ev": 4.069}
{"bond": "C-C", "radicals_formed": "[CH]=C + [CH2]OCC=CCN", "enthalpy_of_homolysis_ev": 4.208}
{"bond": "C-C", "radicals_formed": "[CH2]OCC=C + [CH]=CCN", "enthalpy_of_homolysis_ev": 4.231}
{"bond": "N-H", "radicals_formed": "C=CCOCC=CC[NH] + [H]", "enthalpy_of_homolysis_ev": 4.331}
{"bond": "C-H", "radicals_formed": "C=CCOCC=[C]CN + [H]", "enthalpy_of_homolysis_ev": 4.690}
{"bond": "C-H", "radicals_formed": "C=[C]COCC=CCN + [H]", "enthalpy_of_homolysis_ev": 4.731}
{"bond": "C-H", "radicals_formed": "C=CCOC[C]=CCN + [H]", "enthalpy_of_homolysis_ev": 4.750}
{"bond": "C-H", "radicals_formed": "[CH]=CCOCC=CCN + [H]", "enthalpy_of_homolysis_ev": 4.849}